Computed isomers (gas phase, 298.15 K)

C7H11NO2 (±0.8 kJ/mol):

isomer	ΔH relative to the lowest isomer listed (kJ/mol)
C/N=C(/C=O)CCC(C)=O	0
C/N=C(\C=O)CCC(C)=O	15

C10H7NO3 (±3 kJ/mol):

isomer	ΔH relative to the lowest isomer listed (kJ/mol)
O=Cc1ccc2c(C(=O)O)c[nH]c2c1	0
N#Cc1cccc(C(=O)CC(=O)O)c1	53
C#C[C@H]1O[C@H]1c1ccc([N+](=O)[O-])cc1	620

C7H10O4 (±2 kJ/mol):

isomer	ΔH relative to the lowest isomer listed (kJ/mol)
COC(=O)[C@H]1C[C@H](C)C(=O)O1	0
CC(=O)C/C(O)=C/CC(=O)O	24
CC(=O)OC(=O)/C=C/[C@H](C)O	56
C=CCC(=O)OCC(=O)OC	77
COC(=O)C/C=C/C(=O)CO	101
O=C(O)C[C@H](O)/C=C/[C@H]1CO1	165

C9H16O (±0.8 kJ/mol):

isomer	ΔH relative to the lowest isomer listed (kJ/mol)
CC(C)/C=C/[C@H]1C[C@H]1CO	0
CC(C)/C=C/[C@H]1C[C@@H]1CO	3
CC(C)/C=C\[C@H]1C[C@@H]1CO	3
CC(C)/C=C\[C@H]1C[C@H]1CO	4

C10H10OS (±0.9 kJ/mol):

isomer	ΔH relative to the lowest isomer listed (kJ/mol)
C=C/C=C/[C@H](C=O)c1cccs1	0
C=C/C=C\[C@H](C=O)c1cccs1	5

C9H12N4O (±1 kJ/mol):

isomer	ΔH relative to the lowest isomer listed (kJ/mol)
C[C@H]1C[C@@H](C(N)=O)Cc2ncnnc21	0
C[C@H]1C[C@H](C(N)=O)Cc2ncnnc21	0